## Deprotonation enthalpies of NC1=CC1C1CC1, computed (gas phase, 298.15 K, ±1.8 kJ/mol)

| ion formed | atom | deprotonation enthalpy (kJ/mol) |
| --- | --- | --- |
| [NH-]C1=CC1C1CC1 | N | 1523.1 |